# Calculated bond strengths (isolated molecules, 298.15 K, some bonds left out, machine-learned potential, ±0.6 kcal/mol)

## CS(=O)(=O)c1noc(OC2NCCCO2)n1

bond	radicals formed	bond dissociation enthalpy (kcal/mol)
C-S	[CH3] + O=[S](=O)c1noc(OC2NCCCO2)n1	75.9
C-O	CS(=O)(=O)c1noc([O])n1 + [CH]1NCCCO1	78.0
C-S	C[S](=O)=O + [c]1noc(OC2NCCCO2)n1	80.6
C-H	CS(=O)(=O)c1noc(OC2N[CH]CCO2)n1 + [H]	93.5
C-H	CS(=O)(=O)c1noc(OC2NCC[CH]O2)n1 + [H]	98.2
C-H	CS(=O)(=O)c1noc(OC2NC[CH]CO2)n1 + [H]	101.7
N-H	CS(=O)(=O)c1noc(OC2[N]CCCO2)n1 + [H]	104.3
C-H	[CH2]S(=O)(=O)c1noc(OC2NCCCO2)n1 + [H]	105.2
C-O	CS(=O)(=O)c1n[c]on1 + [O]C1NCCCO1	117.4

## CS(=O)(=O)c1nsc(O)c1S

bond	radicals formed	bond dissociation enthalpy (kcal/mol)
C-S	[CH3] + O=[S](=O)c1nsc(O)c1S	74.7
O-H	CS(=O)(=O)c1nsc([O])c1S + [H]	76.1
C-S	C[S](=O)=O + Oc1sn[c]c1S	77.5
S-H	CS(=O)(=O)c1nsc(O)c1[S] + [H]	77.5
C-S	CS(=O)(=O)c1[c]c(O)sn1 + [SH]	96.0
C-H	[CH2]S(=O)(=O)c1nsc(O)c1S + [H]	105.3
C-O	CS(=O)(=O)c1ns[c]c1S + [OH]	115.2

## CS(=O)(=O)c1nsnc1OC1CCCCC1

bond	radicals formed	bond dissociation enthalpy (kcal/mol)
C-S	[CH3] + O=[S](=O)c1nsnc1OC1CCCCC1	74.1
C-O	CS(=O)(=O)c1nsnc1[O] + [CH]1CCCCC1	76.8
C-S	C[S](=O)=O + [c]1nsnc1OC1CCCCC1	78.4
C-H	CS(=O)(=O)c1nsnc1OC1C[CH]CCC1 + [H]	99.1
C-H	CS(=O)(=O)c1nsnc1O[C]1CCCCC1 + [H]	99.5
C-H	CS(=O)(=O)c1nsnc1OC1CC[CH]CC1 + [H]	99.5
C-H	CS(=O)(=O)c1nsnc1OC1[CH]CCCC1 + [H]	99.8
C-H	[CH2]S(=O)(=O)c1nsnc1OC1CCCCC1 + [H]	104.8
C-O	CS(=O)(=O)c1[c]nsn1 + [O]C1CCCCC1	109.3